## Computed effects of one substituent (gas phase, 298.15 K, ±0.5 kcal/mol)

### Bond dissociation enthalpy

substituent: molecule; product; bond dissociation enthalpy (kcal/mol)
methoxycarbonyl: COC(=O)c1cccc(CO)c1; COC(=O)c1[c]c(CO)ccc1 + [H]; 114.1
trifluoromethyl: OCc1cccc(C(F)(F)F)c1; OCc1[c]c(C(F)(F)F)ccc1 + [H]; 114.2
hydroxy: OCc1cccc(O)c1; OCc1[c]c(O)ccc1 + [H]; 114.2
H: OCc1ccccc1; OCc1[c]cccc1 + [H]; 112.6
bromo: OCc1cccc(Br)c1; OCc1[c]c(Br)ccc1 + [H]; 114.0
tert-butyl: CC(C)(C)c1cccc(CO)c1; CC(C)(C)c1[c]c(CO)ccc1 + [H]; 112.0
methylthio: CSc1cccc(CO)c1; CSc1[c]c(CO)ccc1 + [H]; 112.9
vinyl: C=Cc1cccc(CO)c1; C=Cc1[c]c(CO)ccc1 + [H]; 112.9
acetoxy: CC(=O)Oc1cccc(CO)c1; CC(=O)Oc1[c]c(CO)ccc1 + [H]; 113.6
mercapto: OCc1cccc(S)c1; OCc1[c]c(S)ccc1 + [H]; 113.6
cyclopropyl: OCc1cccc(C2CC2)c1; OCc1[c]c(C2CC2)ccc1 + [H]; 112.8
methyl: Cc1cccc(CO)c1; Cc1[c]c(CO)ccc1 + [H]; 112.8
hydroxymethyl: OCc1cccc(CO)c1; OCc1[c]c(CO)ccc1 + [H]; 112.5
chloro: OCc1cccc(Cl)c1; OCc1[c]c(Cl)ccc1 + [H]; 114.4
methoxy: COc1cccc(CO)c1; COc1[c]c(CO)ccc1 + [H]; 113.3
carbamoyl: NC(=O)c1cccc(CO)c1; NC(=O)c1[c]c(CO)ccc1 + [H]; 111.5
acetyl: CC(=O)c1cccc(CO)c1; CC(=O)c1[c]c(CO)ccc1 + [H]; 112.4
carboxy: O=C(O)c1cccc(CO)c1; O=C(O)c1[c]c(CO)ccc1 + [H]; 114.2
dimethylamino: CN(C)c1cccc(CO)c1; CN(C)c1[c]c(CO)ccc1 + [H]; 111.5
ethynyl: C#Cc1cccc(CO)c1; C#Cc1[c]c(CO)ccc1 + [H]; 114.0
aminomethyl: NCc1cccc(CO)c1; NCc1[c]c(CO)ccc1 + [H]; 113.2
amino: Nc1cccc(CO)c1; Nc1[c]c(CO)ccc1 + [H]; 113.9
nitro: O=[N+]([O-])c1cccc(CO)c1; O=[N+]([O-])c1[c]c(CO)ccc1 + [H]; 115.4
phenyl: OCc1cccc(-c2ccccc2)c1; OCc1[c]c(-c2ccccc2)ccc1 + [H]; 112.4
fluoro: OCc1cccc(F)c1; OCc1[c]c(F)ccc1 + [H]; 115.1
cyano: N#Cc1cccc(CO)c1; N#Cc1[c]c(CO)ccc1 + [H]; 114.3
methylsulfonyl: CS(=O)(=O)c1cccc(CO)c1; CS(=O)(=O)c1[c]c(CO)ccc1 + [H]; 114.3
benzyl: OCc1cccc(Cc2ccccc2)c1; OCc1[c]c(Cc2ccccc2)ccc1 + [H]; 113.1
ethyl: CCc1cccc(CO)c1; CCc1[c]c(CO)ccc1 + [H]; 112.5
isopropyl: CC(C)c1cccc(CO)c1; CC(C)c1[c]c(CO)ccc1 + [H]; 112.6
formyl: O=Cc1cccc(CO)c1; O=Cc1[c]c(CO)ccc1 + [H]; 113.5
acetamido: CC(=O)Nc1cccc(CO)c1; CC(=O)Nc1[c]c(CO)ccc1 + [H]; 113.4

chloro: CC(CCl)CC#N; C[CH]CCl + [CH2]C#N; 81.4
methylsulfonyl: CC(CC#N)CS(C)(=O)=O; C[CH]CS(C)(=O)=O + [CH2]C#N; 80.8
methyl: CCC(C)CC#N; C[CH]CC + [CH2]C#N; 82.6
nitro: CC(CC#N)C[N+](=O)[O-]; C[CH]C[N+](=O)[O-] + [CH2]C#N; 81.2
ethyl: CCCC(C)CC#N; C[CH]CCC + [CH2]C#N; 82.6
methoxycarbonyl: COC(=O)CC(C)CC#N; C[CH]CC(=O)OC + [CH2]C#N; 83.8
mercapto: CC(CS)CC#N; C[CH]CS + [CH2]C#N; 81.8
phenyl: CC(CC#N)Cc1ccccc1; C[CH]Cc1ccccc1 + [CH2]C#N; 84.4
isopropyl: CC(C)CC(C)CC#N; C[CH]CC(C)C + [CH2]C#N; 82.4
carbamoyl: CC(CC#N)CC(N)=O; C[CH]CC(N)=O + [CH2]C#N; 84.1
methoxy: COCC(C)CC#N; C[CH]COC + [CH2]C#N; 84.6
hydroxy: CC(CO)CC#N; C[CH]CO + [CH2]C#N; 83.9
cyclopropyl: CC(CC#N)CC1CC1; C[CH]CC1CC1 + [CH2]C#N; 82.9
acetyl: CC(=O)CC(C)CC#N; C[CH]CC(C)=O + [CH2]C#N; 83.9
formyl: CC(CC#N)CC=O; C[CH]CC=O + [CH2]C#N; 83.3
acetoxy: CC(=O)OCC(C)CC#N; C[CH]COC(C)=O + [CH2]C#N; 83.2
ethynyl: C#CCC(C)CC#N; C#CC[CH]C + [CH2]C#N; 83.9
trifluoromethyl: CC(CC#N)CC(F)(F)F; C[CH]CC(F)(F)F + [CH2]C#N; 81.6
benzyl: CC(CC#N)CCc1ccccc1; C[CH]CCc1ccccc1 + [CH2]C#N; 83.2
amino: CC(CN)CC#N; C[CH]CN + [CH2]C#N; 84.2
bromo: CC(CBr)CC#N; C[CH]CBr + [CH2]C#N; 79.3
carboxy: CC(CC#N)CC(=O)O; C[CH]CC(=O)O + [CH2]C#N; 83.3
hydroxymethyl: CC(CC#N)CCO; C[CH]CCO + [CH2]C#N; 83.1
cyano: CC(CC#N)CC#N; C[CH]CC#N + [CH2]C#N; 83.3
aminomethyl: CC(CC#N)CCN; C[CH]CCN + [CH2]C#N; 82.9
dimethylamino: CC(CC#N)CN(C)C; C[CH]CN(C)C + [CH2]C#N; 83.5
fluoro: CC(CF)CC#N; C[CH]CF + [CH2]C#N; 83.2
tert-butyl: CC(CC#N)CC(C)(C)C; C[CH]CC(C)(C)C + [CH2]C#N; 80.5
H: CC(C)CC#N; C[CH]C + [CH2]C#N; 82.6
methylthio: CSCC(C)CC#N; C[CH]CSC + [CH2]C#N; 81.7
vinyl: C=CCC(C)CC#N; C=CC[CH]C + [CH2]C#N; 83.8
acetamido: CC(=O)NCC(C)CC#N; C[CH]CNC(C)=O + [CH2]C#N; 84.3

### Proton affinity

substituent: molecule; product; proton affinity (kcal/mol)
mercapto: NC(=O)c1ccc2ccc(S)cc2n1; NC(=O)c1ccc2ccc(S)cc2[nH+]1; 225.8
aminomethyl: NCc1ccc2ccc(C(N)=O)nc2c1; NCc1ccc2ccc(C(N)=O)[nH+]c2c1; 229.4
methylsulfonyl: CS(=O)(=O)c1ccc2ccc(C(N)=O)nc2c1; CS(=O)(=O)c1ccc2ccc(C(N)=O)[nH+]c2c1; 218.5
ethynyl: C#Cc1ccc2ccc(C(N)=O)nc2c1; C#Cc1ccc2ccc(C(N)=O)[nH+]c2c1; 224.1
methylthio: CSc1ccc2ccc(C(N)=O)nc2c1; CSc1ccc2ccc(C(N)=O)[nH+]c2c1; 227.3
dimethylamino: CN(C)c1ccc2ccc(C(N)=O)nc2c1; CN(C)c1ccc2ccc(C(N)=O)[nH+]c2c1; 236.8
amino: NC(=O)c1ccc2ccc(N)cc2n1; NC(=O)c1ccc2ccc(N)cc2[nH+]1; 233.0
carbamoyl: NC(=O)c1ccc2ccc(C(N)=O)nc2c1; NC(=O)c1ccc2ccc(C(N)=O)[nH+]c2c1; 222.5
methoxy: COc1ccc2ccc(C(N)=O)nc2c1; COc1ccc2ccc(C(N)=O)[nH+]c2c1; 229.2
cyclopropyl: NC(=O)c1ccc2ccc(C3CC3)cc2n1; NC(=O)c1ccc2ccc(C3CC3)cc2[nH+]1; 228.8
bromo: NC(=O)c1ccc2ccc(Br)cc2n1; NC(=O)c1ccc2ccc(Br)cc2[nH+]1; 222.2
H: NC(=O)c1ccc2ccccc2n1; NC(=O)c1ccc2ccccc2[nH+]1; 224.9
vinyl: C=Cc1ccc2ccc(C(N)=O)nc2c1; C=Cc1ccc2ccc(C(N)=O)[nH+]c2c1; 226.9
fluoro: NC(=O)c1ccc2ccc(F)cc2n1; NC(=O)c1ccc2ccc(F)cc2[nH+]1; 222.2
hydroxy: NC(=O)c1ccc2ccc(O)cc2n1; NC(=O)c1ccc2ccc(O)cc2[nH+]1; 226.9
isopropyl: CC(C)c1ccc2ccc(C(N)=O)nc2c1; CC(C)c1ccc2ccc(C(N)=O)[nH+]c2c1; 228.4
acetamido: CC(=O)Nc1ccc2ccc(C(N)=O)nc2c1; CC(=O)Nc1ccc2ccc(C(N)=O)[nH+]c2c1; 230.9
methoxycarbonyl: COC(=O)c1ccc2ccc(C(N)=O)nc2c1; COC(=O)c1ccc2ccc(C(N)=O)[nH+]c2c1; 223.2
cyano: N#Cc1ccc2ccc(C(N)=O)nc2c1; N#Cc1ccc2ccc(C(N)=O)[nH+]c2c1; 215.9
trifluoromethyl: NC(=O)c1ccc2ccc(C(F)(F)F)cc2n1; NC(=O)c1ccc2ccc(C(F)(F)F)cc2[nH+]1; 218.5
chloro: NC(=O)c1ccc2ccc(Cl)cc2n1; NC(=O)c1ccc2ccc(Cl)cc2[nH+]1; 222.1
carboxy: NC(=O)c1ccc2ccc(C(=O)O)cc2n1; NC(=O)c1ccc2ccc(C(=O)O)cc2[nH+]1; 221.2
methyl: Cc1ccc2ccc(C(N)=O)nc2c1; Cc1ccc2ccc(C(N)=O)[nH+]c2c1; 227.5
nitro: NC(=O)c1ccc2ccc([N+](=O)[O-])cc2n1; NC(=O)c1ccc2ccc([N+](=O)[O-])cc2[nH+]1; 215.3
tert-butyl: CC(C)(C)c1ccc2ccc(C(N)=O)nc2c1; CC(C)(C)c1ccc2ccc(C(N)=O)[nH+]c2c1; 228.9
acetyl: CC(=O)c1ccc2ccc(C(N)=O)nc2c1; CC(=O)c1ccc2ccc(C(N)=O)[nH+]c2c1; 221.9
ethyl: CCc1ccc2ccc(C(N)=O)nc2c1; CCc1ccc2ccc(C(N)=O)[nH+]c2c1; 227.9
formyl: NC(=O)c1ccc2ccc(C=O)cc2n1; NC(=O)c1ccc2ccc(C=O)cc2[nH+]1; 219.4
hydroxymethyl: NC(=O)c1ccc2ccc(CO)cc2n1; NC(=O)c1ccc2ccc(CO)cc2[nH+]1; 228.4
acetoxy: CC(=O)Oc1ccc2ccc(C(N)=O)nc2c1; CC(=O)Oc1ccc2ccc(C(N)=O)[nH+]c2c1; 226.8